Bond dissociation enthalpy by substituent, calculated (isolated molecules, 298.15 K, machine-learned potential, ±0.02 eV)

substituent: molecule, product, bond dissociation enthalpy (eV)
bromo: CN(C)CC(=N)OCBr, CN(C)C[C]=N + [O]CBr, 4.180
dimethylamino: CN(C)COC(=N)CN(C)C, CN(C)C[O] + CN(C)C[C]=N, 4.277
allyl: C=CCCOC(=N)CN(C)C, C=CCC[O] + CN(C)C[C]=N, 4.294
H: COC(=N)CN(C)C, C[O] + CN(C)C[C]=N, 4.299
amino: CN(C)CC(=N)OCN, CN(C)C[C]=N + NC[O], 4.337